Calculated dissociation curves (isolated molecules, molecules kept rigid in the shapes that they have in contact, zero with the same shapes far apart, from a machine-learned potential, ±0.1 kcal/mol)

CO and CS(C)=O, H···O:

distance (Å): energy (kcal/mol)
1.44: -4.1
1.64: -9.3
1.84: -10.4
2.04: -9.8
2.24: -8.6
2.54: -6.6
2.84: -4.9
3.34: -3.0
3.84: -1.9
4.84: -0.8
5.84: -0.4
7.84: -0.2

CC(=O)[O-] and c1cnc[nH]1, O···H:

1.23: -19.1
1.43: -29.7
1.63: -32.0
1.83: -30.7
2.03: -28.2
2.33: -23.9
2.63: -20.1
3.13: -15.2
3.63: -11.8
4.63: -7.7
5.63: -5.3
7.63: -3.0

FC[C@@H](F)CS and c1ccccc1, S···C:

3.21: -3.1
3.41: -5.2
3.61: -5.7
3.81: -5.4
4.01: -4.8
4.31: -3.8
4.61: -3.0
5.11: -1.9
5.61: -1.2
6.61: -0.6
7.61: -0.3
9.61: -0.1

N#C/C=C/Cl and CO, C···O:

2.71: -3.9
2.91: -6.1
3.11: -6.6
3.31: -6.3
3.51: -5.7
3.81: -4.5
4.11: -3.5
4.61: -2.2
5.11: -1.5
6.11: -0.7
7.11: -0.4
9.11: -0.1